Bond dissociation enthalpies (calculated, isolated molecules, 298.15 K, ±1.9 kJ/mol):

CC(=O)CCOC(C)=S:

{"bond": "C-H", "radicals_formed": "CC(=O)C[CH]OC(C)=S + hydrogen atom ([H])", "bond_dissociation_enthalpy_kj_per_mol": 411.8}
{"bond": "C-H", "radicals_formed": "[CH2]C(=O)CCOC(C)=S + hydrogen atom ([H])", "bond_dissociation_enthalpy_kj_per_mol": 403.3}
{"bond": "C-O", "radicals_formed": "CC(=O)CC[O] + C[C]=S", "bond_dissociation_enthalpy_kj_per_mol": 400.2}
{"bond": "C-H", "radicals_formed": "CC(=O)[CH]COC(C)=S + hydrogen atom ([H])", "bond_dissociation_enthalpy_kj_per_mol": 392.4}
{"bond": "C-H", "radicals_formed": "[CH2]C(=S)OCCC(C)=O + hydrogen atom ([H])", "bond_dissociation_enthalpy_kj_per_mol": 383.4}
{"bond": "C-C", "radicals_formed": "CC(=O)CCO[C]=S + methyl radical ([CH3])", "bond_dissociation_enthalpy_kj_per_mol": 377.9}
{"bond": "C-C", "radicals_formed": "methyl radical ([CH3]) + CC(=S)OCC[C]=O", "bond_dissociation_enthalpy_kj_per_mol": 357.2}
{"bond": "C-C", "radicals_formed": "acetyl radical (C[C]=O) + [CH2]COC(C)=S", "bond_dissociation_enthalpy_kj_per_mol": 351.5}
{"bond": "C-C", "radicals_formed": "[CH2]C(C)=O + [CH2]OC(C)=S", "bond_dissociation_enthalpy_kj_per_mol": 350.9}
{"bond": "C-O", "radicals_formed": "[CH2]CC(C)=O + CC([O])=S", "bond_dissociation_enthalpy_kj_per_mol": 269.1}

CC(=S)OCB(O)O:

{"bond": "B-O", "radicals_formed": "CC(=S)OC[B]O + hydroxyl radical ([OH])", "bond_dissociation_enthalpy_kj_per_mol": 630.7}
{"bond": "O-H", "radicals_formed": "CC(=S)OCB([O])O + hydrogen atom ([H])", "bond_dissociation_enthalpy_kj_per_mol": 489.5}
{"bond": "C-B", "radicals_formed": "[CH2]OC(C)=S + O[B]O", "bond_dissociation_enthalpy_kj_per_mol": 428.0}
{"bond": "C-O", "radicals_formed": "C[C]=S + [O]CB(O)O", "bond_dissociation_enthalpy_kj_per_mol": 387.0}
{"bond": "C-H", "radicals_formed": "[CH2]C(=S)OCB(O)O + hydrogen atom ([H])", "bond_dissociation_enthalpy_kj_per_mol": 384.8}
{"bond": "C-H", "radicals_formed": "CC(=S)O[CH]B(O)O + hydrogen atom ([H])", "bond_dissociation_enthalpy_kj_per_mol": 384.8}
{"bond": "C-C", "radicals_formed": "methyl radical ([CH3]) + OB(O)CO[C]=S", "bond_dissociation_enthalpy_kj_per_mol": 377.0}
{"bond": "C-O", "radicals_formed": "CC([O])=S + [CH2]B(O)O", "bond_dissociation_enthalpy_kj_per_mol": 247.2}

CC(=S)OCBr:

{"bond": "C-H", "radicals_formed": "CC(=S)O[CH]Br + hydrogen atom ([H])", "bond_dissociation_enthalpy_kj_per_mol": 415.0}
{"bond": "C-C", "radicals_formed": "methyl radical ([CH3]) + S=[C]OCBr", "bond_dissociation_enthalpy_kj_per_mol": 384.0}
{"bond": "C-O", "radicals_formed": "C[C]=S + [O]CBr", "bond_dissociation_enthalpy_kj_per_mol": 381.9}
{"bond": "C-H", "radicals_formed": "[CH2]C(=S)OCBr + hydrogen atom ([H])", "bond_dissociation_enthalpy_kj_per_mol": 377.9}
{"bond": "C-Br", "radicals_formed": "[CH2]OC(C)=S + bromine atom ([Br])", "bond_dissociation_enthalpy_kj_per_mol": 282.1}
{"bond": "C-O", "radicals_formed": "CC([O])=S + [CH2]Br", "bond_dissociation_enthalpy_kj_per_mol": 256.2}

CC(=S)OCC#N:

{"bond": "C-C", "radicals_formed": "[CH2]OC(C)=S + [C]#N", "bond_dissociation_enthalpy_kj_per_mol": 476.7}
{"bond": "C-O", "radicals_formed": "C[C]=S + N#CC[O]", "bond_dissociation_enthalpy_kj_per_mol": 398.9}
{"bond": "C-C", "radicals_formed": "methyl radical ([CH3]) + N#CCO[C]=S", "bond_dissociation_enthalpy_kj_per_mol": 386.1}
{"bond": "C-H", "radicals_formed": "[CH2]C(=S)OCC#N + hydrogen atom ([H])", "bond_dissociation_enthalpy_kj_per_mol": 382.0}
{"bond": "C-H", "radicals_formed": "CC(=S)O[CH]C#N + hydrogen atom ([H])", "bond_dissociation_enthalpy_kj_per_mol": 380.5}
{"bond": "C-O", "radicals_formed": "CC([O])=S + [CH2]C#N", "bond_dissociation_enthalpy_kj_per_mol": 214.8}

CC(=S)OCC(=O)O:

{"bond": "O-H", "radicals_formed": "CC(=S)OCC([O])=O + hydrogen atom ([H])", "bond_dissociation_enthalpy_kj_per_mol": 465.6}
{"bond": "C-O", "radicals_formed": "CC(=S)OC[C]=O + hydroxyl radical ([OH])", "bond_dissociation_enthalpy_kj_per_mol": 456.5}
{"bond": "C-O", "radicals_formed": "C[C]=S + [O]CC(=O)O", "bond_dissociation_enthalpy_kj_per_mol": 400.8}
{"bond": "C-H", "radicals_formed": "CC(=S)O[CH]C(=O)O + hydrogen atom ([H])", "bond_dissociation_enthalpy_kj_per_mol": 388.9}
{"bond": "C-C", "radicals_formed": "methyl radical ([CH3]) + O=C(O)CO[C]=S", "bond_dissociation_enthalpy_kj_per_mol": 386.1}
{"bond": "C-H", "radicals_formed": "[CH2]C(=S)OCC(=O)O + hydrogen atom ([H])", "bond_dissociation_enthalpy_kj_per_mol": 382.3}
{"bond": "C-C", "radicals_formed": "[CH2]OC(C)=S + O=[C]O", "bond_dissociation_enthalpy_kj_per_mol": 372.9}
{"bond": "C-O", "radicals_formed": "CC([O])=S + [CH2]C(=O)O", "bond_dissociation_enthalpy_kj_per_mol": 239.9}

CC(=S)OCC(C)(C)C:

{"bond": "C-H", "radicals_formed": "[CH2]C(C)(C)COC(C)=S + hydrogen atom ([H])", "bond_dissociation_enthalpy_kj_per_mol": 429.5}
{"bond": "C-H", "radicals_formed": "CC(=S)O[CH]C(C)(C)C + hydrogen atom ([H])", "bond_dissociation_enthalpy_kj_per_mol": 412.8}
{"bond": "C-O", "radicals_formed": "C[C]=S + CC(C)(C)C[O]", "bond_dissociation_enthalpy_kj_per_mol": 397.9}
{"bond": "C-H", "radicals_formed": "[CH2]C(=S)OCC(C)(C)C + hydrogen atom ([H])", "bond_dissociation_enthalpy_kj_per_mol": 383.3}
{"bond": "C-C", "radicals_formed": "methyl radical ([CH3]) + CC(C)(C)CO[C]=S", "bond_dissociation_enthalpy_kj_per_mol": 376.3}
{"bond": "C-C", "radicals_formed": "C[C](C)COC(C)=S + methyl radical ([CH3])", "bond_dissociation_enthalpy_kj_per_mol": 368.5}
{"bond": "C-C", "radicals_formed": "[CH2]OC(C)=S + tert-butyl radical (C[C](C)C)", "bond_dissociation_enthalpy_kj_per_mol": 367.4}
{"bond": "C-O", "radicals_formed": "CC([O])=S + [CH2]C(C)(C)C", "bond_dissociation_enthalpy_kj_per_mol": 276.6}